Calculated proton affinities (gas phase, 298.15 K, ±0.5 kcal/mol)

COC(=O)CC(=O)CC(O)CN

| ion formed | atom | proton affinity (kcal/mol) |
| --- | --- | --- |
| COC(=O)CC(=O)CC(O)C[NH3+] | N | 231.3 |
| COC(=O)CC(=O)CC([OH2+])CN | O | 217.1 |
| COC(=[OH+])CC(=O)CC(O)CN | O | 215.9 |

COC(=O)C1C2CCCC21

| ion formed | atom | proton affinity (kcal/mol) |
| --- | --- | --- |
| COC(=[OH+])C1C2CCCC21 | O | 205.9 |

COC=CC1CC1P(C)C

| ion formed | atom | proton affinity (kcal/mol) |
| --- | --- | --- |
| COC=CC1CC1[PH+](C)C | P | 234.5 |

Nc1ccncc1-c1ccccc1

| ion formed | atom | proton affinity (kcal/mol) |
| --- | --- | --- |
| Nc1cc[nH+]cc1-c1ccccc1 | N | 238.2 |
| [NH3+]c1ccncc1-c1ccccc1 | N | 206.0 |

OC(c1ncco1)C1NCCCC1Sc1cnc2cnncc2n1

| ion formed | atom | proton affinity (kcal/mol) |
| --- | --- | --- |
| OC(c1ncco1)C1[NH2+]CCCC1Sc1cnc2cnncc2n1 | N | 232.1 |
| OC(c1ncco1)C1NCCCC1Sc1cnc2c[nH+]ncc2n1 | N | 229.9 |
| OC(c1[nH+]cco1)C1NCCCC1Sc1cnc2cnncc2n1 | N | 229.5 |
| OC(c1ncco1)C1NCCCC1Sc1cnc2cn[nH+]cc2n1 | N | 228.2 |
| OC(c1ncco1)C1NCCCC1Sc1c[nH+]c2cnncc2n1 | N | 209.7 |
| OC(c1ncco1)C1NCCCC1[SH+]c1cnc2cnncc2n1 | S | 193.4 |

CC(=O)CC=CN

| ion formed | atom | proton affinity (kcal/mol) |
| --- | --- | --- |
| CC(=O)CC=C[NH3+] | N | 218.9 |

ONC1CCCC1O

| ion formed | atom | proton affinity (kcal/mol) |
| --- | --- | --- |
| O[NH2+]C1CCCC1O | N | 219.2 |
| ONC1CCCC1[OH2+] | O | 202.1 |

O=C(O)c1cccc(CCC(F)(F)F)c1

| ion formed | atom | proton affinity (kcal/mol) |
| --- | --- | --- |
| OC(=[OH+])c1cccc(CCC(F)(F)F)c1 | O | 197.7 |

CC(=O)Nc1ccc(C(=O)c2ccncn2)c(Br)c1C#N

| ion formed | atom | proton affinity (kcal/mol) |
| --- | --- | --- |
| CC(=O)Nc1ccc(C(=O)c2ccnc[nH+]2)c(Br)c1C#N | N | 215.2 |
| CC(=O)Nc1ccc(C(=O)c2cc[nH+]cn2)c(Br)c1C#N | N | 212.4 |
| CC(=O)Nc1ccc(C(=[OH+])c2ccncn2)c(Br)c1C#N | O | 206.0 |
| CC(=[OH+])Nc1ccc(C(=O)c2ccncn2)c(Br)c1C#N | O | 203.4 |
| CC(=O)Nc1ccc(C(=O)c2ccncn2)c(Br)c1C#[NH+] | N | 198.3 |

CC(=O)CNC(N)=S

| ion formed | atom | proton affinity (kcal/mol) |
| --- | --- | --- |
| CC(=O)CNC(N)=[SH+] | S | 218.6 |